**Heats of reaction (computed, isolated molecules, 298.15 K, ±0.7 kcal/mol)**

| reaction | reaction enthalpy (kcal/mol) | ΔG (kcal/mol) |
| --- | --- | --- |
| CSC1CCCC1P(=O)(O)O + OO = CS(=O)C1CCCC1P(=O)(O)O + O | -56.2 | -54.4 |